## Electron affinities of radicals (computed, gas phase, 298.15 K, ±0.02 eV)

radical: anion | electron affinity (eV)
C=CCCC(=O)C(=O)Cc1ccc([NH])cc1: C=CCCC(=O)C(=O)Cc1ccc([NH-])cc1 | 2.108
C=CCCC(=O)C(=O)[CH]c1ccc(N)cc1: C=CCCC(=O)C(=O)[CH-]c1ccc(N)cc1 | 2.264
C=CC[CH]C(=O)C(C)=O: C=CC[CH-]C(=O)C(C)=O | 2.314
[CH2]C(=O)C(=O)CCC=C: C=CCCC(=O)C([CH2-])=O | 2.380
CC#CCC(=O)C(=O)[CH]OC(C)=O: CC#CCC(=O)C(=O)[CH-]OC(C)=O | 2.392
C=CC[CH]C(=O)C(=O)Cc1ccc(N)cc1: C=CC[CH-]C(=O)C(=O)Cc1ccc(N)cc1 | 2.435
[CH2]C(=O)OCC(=O)C(=O)CC#CC: [CH2-]C(=O)OCC(=O)C(=O)CC#CC | 2.538
CC#C[CH]C(=O)C(=O)COC(C)=O: CC#C[CH-]C(=O)C(=O)COC(C)=O | 2.563
CC#C[CH]C(=O)C(=O)CCCO: CC#C[CH-]C(=O)C(=O)CCCO | 2.786
CC#CCC(=O)C(=O)[CH]CCO: CC#CCC(=O)C(=O)[CH-]CCO | 2.851